Bond lengths and angles (computed, gas phase, atoms numbered as in the SMILES, hydrogens last)

FC(F)/C=C\OCBr

bond,length (Å)
F1-C2,1.363
C2-F3,1.361
C2-C4,1.484
C4=C5,1.329
C5-O6,1.365
O6-C7,1.383
C7-Br8,1.957

angle,value (degrees)
F1-C2-F3,106.3
F1-C2-C4,110.2
F3-C2-C4,109.7
C2-C4-C5,123.2
C4-C5-O6,121.5
C5-O6-C7,115.3
O6-C7-Br8,112.4

FC(F)/C=C\OCCc1ccccc1

bond,length (Å)
F1-C2,1.368
C2-F3,1.363
C2-C4,1.482
C4=C5,1.333
C5-O6,1.352
O6-C7,1.426
C7-C8,1.523
C8-C9,1.504
C9:C10,1.394
C10:C11,1.390
C11:C12,1.391
C12:C13,1.391
C13:C14,1.391
C14:C9,1.394

angle,value (degrees)
F1-C2-F3,105.9
F1-C2-C4,109.7
F3-C2-C4,110.6
C2-C4-C5,122.7
C4-C5-O6,122.5
C5-O6-C7,114.4
O6-C7-C8,111.7
C7-C8-C9,112.1
C8-C9-C10,120.6
C8-C9-C14,120.6
C10-C9-C14,118.8
C9-C10-C11,120.7
C10-C11-C12,120.1
C11-C12-C13,119.7

FC(F)/C=C\OCc1ccccc1

bond,length (Å)
F1-C2,1.365
C2-F3,1.366
C2-C4,1.480
C4=C5,1.332
C5-O6,1.355
O6-C7,1.426
C7-C8,1.505
C8:C9,1.392
C9:C10,1.391
C10:C11,1.389
C11:C12,1.392
C12:C13,1.389
C13:C8,1.394

angle,value (degrees)
F1-C2-F3,106.0
F1-C2-C4,110.3
F3-C2-C4,110.3
C2-C4-C5,122.9
C4-C5-O6,122.4
C5-O6-C7,114.3
O6-C7-C8,112.9
C7-C8-C9,120.1
C7-C8-C13,120.5
C9-C8-C13,119.4
C8-C9-C10,120.4
C9-C10-C11,119.9
C10-C11-C12,119.8
C11-C12-C13,120.2

FC(F)CO/C=C\S

bond,length (Å)
F1-C2,1.357
C2-F3,1.357
C2-C4,1.510
C4-O5,1.410
O5-C6,1.369
C6=C7,1.332
C7-S8,1.749

angle,value (degrees)
F1-C2-F3,107.4
F1-C2-C4,108.5
F3-C2-C4,110.2
C2-C4-O5,111.3
C4-O5-C6,115.7
O5-C6-C7,120.9
C6-C7-S8,125.9

FC(F)CO/C=C/c1ccc(Cl)cc1

bond,length (Å)
F1-C2,1.357
C2-F3,1.352
C2-C4,1.506
C4-O5,1.408
O5-C6,1.354
C6=C7,1.338
C7-C8,1.468
C8:C9,1.399
C9:C10,1.388
C10:C11,1.389
C11-Cl12,1.731
C11:C13,1.388
C13:C14,1.389
C14:C8,1.398

angle,value (degrees)
F1-C2-F3,107.6
F1-C2-C4,108.3
F3-C2-C4,110.3
C2-C4-O5,106.7
C4-O5-C6,116.3
O5-C6-C7,127.3
C6-C7-C8,122.5
C7-C8-C9,122.4
C7-C8-C14,119.5
C9-C8-C14,118.1
C8-C9-C10,121.2
C9-C10-C11,119.4
C10-C11-Cl12,119.5
C10-C11-C13,120.8